Enthalpies of homolysis, computed (gas phase, 298.15 K, some bonds left out, ±2 kJ/mol):

CC(=O)C1CCN(Cl)C1

bond	radicals formed	enthalpy of homolysis (kJ/mol)
Cl-N	CC(=O)C1CC[N]C1 + chlorine atom, [Cl]	234.5
C-C	acetyl radical, C[C]=O + ClN1C[CH]CC1	339.0
C-C	methyl radical, [CH3] + O=[C]C1CCN(Cl)C1	356.2
C-H	CC(=O)[C]1CCN(Cl)C1 + hydrogen atom, [H]	369.8
C-H	[CH2]C(=O)C1CCN(Cl)C1 + hydrogen atom, [H]	402.8
C-H	CC(=O)C1[CH]CN(Cl)C1 + hydrogen atom, [H]	412.1

CC(=O)C1CCN(S)C1

bond	radicals formed	enthalpy of homolysis (kJ/mol)
N-S	CC(=O)C1CC[N]C1 + sulfanyl radical, [SH]	252.5
S-H	CC(=O)C1CCN([S])C1 + hydrogen atom, [H]	291.6
C-C	acetyl radical, C[C]=O + SN1C[CH]CC1	338.8
C-C	methyl radical, [CH3] + O=[C]C1CCN(S)C1	355.2
C-H	CC(=O)[C]1CCN(S)C1 + hydrogen atom, [H]	368.4
C-H	CC(=O)C1[CH]N(S)CC1 + hydrogen atom, [H]	379.1
C-H	CC(=O)C1C[CH]N(S)C1 + hydrogen atom, [H]	387.1
C-H	[CH2]C(=O)C1CCN(S)C1 + hydrogen atom, [H]	402.9
C-H	CC(=O)C1[CH]CN(S)C1 + hydrogen atom, [H]	411.2

CC(=O)C1CCNC1

bond	radicals formed	enthalpy of homolysis (kJ/mol)
C-C	acetyl radical, C[C]=O + [CH]1CCNC1	338.4
C-C	methyl radical, [CH3] + O=[C]C1CCNC1	350.7
C-H	CC(=O)[C]1CCNC1 + hydrogen atom, [H]	366.1
C-H	CC(=O)C1[CH]NCC1 + hydrogen atom, [H]	378.6
C-H	CC(=O)C1C[CH]NC1 + hydrogen atom, [H]	380.5
N-H	CC(=O)C1CC[N]C1 + hydrogen atom, [H]	386.4
C-H	[CH2]C(=O)C1CCNC1 + hydrogen atom, [H]	403.0
C-H	CC(=O)C1[CH]CNC1 + hydrogen atom, [H]	411.2

CC(=O)N1CCC(C#N)C1

bond	radicals formed	enthalpy of homolysis (kJ/mol)
C-C	methyl radical, [CH3] + N#CC1CCN([C]=O)C1	369.5
C-N	acetyl radical, C[C]=O + N#CC1CC[N]C1	374.6
C-H	CC(=O)N1CC[C](C#N)C1 + hydrogen atom, [H]	379.5
C-H	CC(=O)N1[CH]CC(C#N)C1 + hydrogen atom, [H]	381.2
C-H	CC(=O)N1[CH]C(C#N)CC1 + hydrogen atom, [H]	381.7
C-H	[CH2]C(=O)N1CCC(C#N)C1 + hydrogen atom, [H]	412.9
C-H	CC(=O)N1C[CH]C(C#N)C1 + hydrogen atom, [H]	420.0
C-C	CC(=O)N1C[CH]CC1 + [C]#N	493.9

CC(=O)N1CCC(C(C)C)C1

bond	radicals formed	enthalpy of homolysis (kJ/mol)
C-C	CC(=O)N1C[CH]CC1 + isopropyl radical, C[CH]C	364.9
C-C	methyl radical, [CH3] + CC(C)C1CCN([C]=O)C1	366.3
C-C	C[CH]C1CCN(C(C)=O)C1 + methyl radical, [CH3]	370.8
C-H	CC(=O)N1[CH]CC(C(C)C)C1 + hydrogen atom, [H]	379.2
C-H	CC(=O)N1[CH]C(C(C)C)CC1 + hydrogen atom, [H]	379.6
C-N	acetyl radical, C[C]=O + CC(C)C1CC[N]C1	380.1
C-H	CC(=O)N1CC[C](C(C)C)C1 + hydrogen atom, [H]	408.8
C-H	C[C](C)C1CCN(C(C)=O)C1 + hydrogen atom, [H]	408.9
C-H	[CH2]C(=O)N1CCC(C(C)C)C1 + hydrogen atom, [H]	412.3
C-H	CC(=O)N1C[CH]C(C(C)C)C1 + hydrogen atom, [H]	415.3
C-H	[CH2]C(C)C1CCN(C(C)=O)C1 + hydrogen atom, [H]	426.7

CC(=O)N1CCC(C(F)(F)F)C1

bond	radicals formed	enthalpy of homolysis (kJ/mol)
C-C	methyl radical, [CH3] + O=[C]N1CCC(C(F)(F)F)C1	368.7
C-N	acetyl radical, C[C]=O + FC(F)(F)C1CC[N]C1	375.4
C-H	CC(=O)N1[CH]C(C(F)(F)F)CC1 + hydrogen atom, [H]	379.4
C-H	CC(=O)N1[CH]CC(C(F)(F)F)C1 + hydrogen atom, [H]	382.0
C-H	[CH2]C(=O)N1CCC(C(F)(F)F)C1 + hydrogen atom, [H]	412.6
C-C	CC(=O)N1C[CH]CC1 + F[C](F)F	413.7
C-H	CC(=O)N1C[CH]C(C(F)(F)F)C1 + hydrogen atom, [H]	416.2
C-H	CC(=O)N1CC[C](C(F)(F)F)C1 + hydrogen atom, [H]	417.1
C-F	CC(=O)N1CCC([C](F)F)C1 + fluorine atom, [F]	533.5

CC(=O)N1CCC(C(N)=O)C1

bond	radicals formed	enthalpy of homolysis (kJ/mol)
C-C	CC(=O)N1C[CH]CC1 + N[C]=O	360.8
C-C	methyl radical, [CH3] + NC(=O)C1CCN([C]=O)C1	369.6
C-N	acetyl radical, C[C]=O + NC(=O)C1CC[N]C1	378.5
C-H	CC(=O)N1[CH]C(C(N)=O)CC1 + hydrogen atom, [H]	384.8
C-H	CC(=O)N1[CH]CC(C(N)=O)C1 + hydrogen atom, [H]	386.2
C-H	CC(=O)N1CC[C](C(N)=O)C1 + hydrogen atom, [H]	386.8
C-H	[CH2]C(=O)N1CCC(C(N)=O)C1 + hydrogen atom, [H]	411.8
C-H	CC(=O)N1C[CH]C(C(N)=O)C1 + hydrogen atom, [H]	415.3
C-N	CC(=O)N1CCC([C]=O)C1 + amino radical, [NH2]	417.0
N-H	CC(=O)N1CCC(C([NH])=O)C1 + hydrogen atom, [H]	470.3

CC(=O)N1CCC(C2CC2)C1

bond	radicals formed	enthalpy of homolysis (kJ/mol)
C-C	methyl radical, [CH3] + O=[C]N1CCC(C2CC2)C1	366.3
C-H	CC(=O)N1[CH]C(C2CC2)CC1 + hydrogen atom, [H]	379.8
C-H	CC(=O)N1[CH]CC(C2CC2)C1 + hydrogen atom, [H]	380.2
C-N	acetyl radical, C[C]=O + C1CC(C2CC2)C[N]1	380.3
C-H	CC(=O)N1CC[C](C2CC2)C1 + hydrogen atom, [H]	400.8
C-C	CC(=O)N1C[CH]CC1 + [CH]1CC1	410.3
C-H	[CH2]C(=O)N1CCC(C2CC2)C1 + hydrogen atom, [H]	412.3
C-H	CC(=O)N1C[CH]C(C2CC2)C1 + hydrogen atom, [H]	416.6
C-H	CC(=O)N1CCC([C]2CC2)C1 + hydrogen atom, [H]	445.5
C-H	CC(=O)N1CCC(C2[CH]C2)C1 + hydrogen atom, [H]	456.1